Enthalpies of homolysis, calculated (gas phase, 298.15 K, machine-learned potential, ±0.5 kcal/mol)

OC(CC1CO1)OC(F)(F)F:

| bond | radicals formed | enthalpy of homolysis (kcal/mol) |
| --- | --- | --- |
| C-C | O[CH]OC(F)(F)F + [CH2]C1CO1 | 90.7 |
| C-H | O[C](CC1CO1)OC(F)(F)F + [H] | 99.0 |
| C-H | OC([CH]C1CO1)OC(F)(F)F + [H] | 99.2 |
| C-C | [CH2]C(O)OC(F)(F)F + [CH]1CO1 | 99.3 |
| C-O | O[CH]CC1CO1 + [O]C(F)(F)F | 99.8 |
| C-O | [OH] + FC(F)(F)O[CH]CC1CO1 | 102.3 |
| C-H | OC(C[C]1CO1)OC(F)(F)F + [H] | 102.7 |
| C-O | [O]C(O)CC1CO1 + F[C](F)F | 103.9 |
| C-H | OC(CC1[CH]O1)OC(F)(F)F + [H] | 104.9 |
| O-H | [O]C(CC1CO1)OC(F)(F)F + [H] | 107.8 |
| C-F | OC(CC1CO1)O[C](F)F + [F] | 127.4 |

NCC(O)c1ccncc1:

| bond | radicals formed | enthalpy of homolysis (kcal/mol) |
| --- | --- | --- |
| C-C | [CH2]N + O[CH]c1ccncc1 | 70.5 |
| C-H | NC[C](O)c1ccncc1 + [H] | 81.7 |
| C-O | NC[CH]c1ccncc1 + [OH] | 87.5 |
| C-N | [NH2] + [CH2]C(O)c1ccncc1 | 89.9 |
| C-H | N[CH]C(O)c1ccncc1 + [H] | 93.9 |
| C-C | NC[CH]O + [c]1ccncc1 | 98.3 |
| N-H | [NH]CC(O)c1ccncc1 + [H] | 100.7 |
| O-H | NCC([O])c1ccncc1 + [H] | 106.9 |
| C-H | NCC(O)c1c[c]ncc1 + [H] | 107.3 |
| C-H | NCC(O)c1[c]cncc1 + [H] | 112.6 |

c1ccc(Cc2csc(-c3ccccc3)n2)cc1:

| bond | radicals formed | enthalpy of homolysis (kcal/mol) |
| --- | --- | --- |
| C-H | [CH](c1ccccc1)c1csc(-c2ccccc2)n1 + [H] | 83.2 |
| C-C | [c]1ccccc1 + [CH2]c1csc(-c2ccccc2)n1 | 91.9 |
| C-C | [CH2]c1ccccc1 + [c]1csc(-c2ccccc2)n1 | 94.7 |
| C-H | [c]1cccc(Cc2csc(-c3ccccc3)n2)c1 + [H] | 112.6 |
| C-H | [c]1cccc(-c2nc(Cc3ccccc3)cs2)c1 + [H] | 112.7 |
| C-H | [c]1ccccc1Cc1csc(-c2ccccc2)n1 + [H] | 112.8 |
| C-H | [c]1ccc(Cc2csc(-c3ccccc3)n2)cc1 + [H] | 112.9 |
| C-H | [c]1ccc(-c2nc(Cc3ccccc3)cs2)cc1 + [H] | 113.0 |
| C-H | [c]1ccccc1-c1nc(Cc2ccccc2)cs1 + [H] | 113.3 |
| C-H | [c]1sc(-c2ccccc2)nc1Cc1ccccc1 + [H] | 119.0 |
| C-C | [c]1nc(Cc2ccccc2)cs1 + [c]1ccccc1 | 119.3 |

CP(C)CC(=O)C(O)[SiH3]:

| bond | radicals formed | enthalpy of homolysis (kcal/mol) |
| --- | --- | --- |
| C-Si | CP(C)CC(=O)[CH]O + [SiH3] | 65.0 |
| C-P | C[P]C + [CH2]C(=O)C(O)[SiH3] | 69.1 |
| C-P | [CH3] + C[P]CC(=O)C(O)[SiH3] | 74.3 |
| C-H | CP(C)CC(=O)[C](O)[SiH3] + [H] | 78.2 |
| C-C | CP(C)C[C]=O + O[CH][SiH3] | 78.4 |
| C-C | [CH2]P(C)C + O=[C]C(O)[SiH3] | 83.4 |
| C-O | CP(C)CC(=O)[CH][SiH3] + [OH] | 86.6 |
| C-H | CP(C)[CH]C(=O)C(O)[SiH3] + [H] | 88.2 |
| Si-H | CP(C)CC(=O)C(O)[SiH2] + [H] | 92.3 |
| C-H | [CH2]P(C)CC(=O)C(O)[SiH3] + [H] | 98.2 |
| O-H | CP(C)CC(=O)C([O])[SiH3] + [H] | 99.6 |